**Calculated conformers of C(=N\[C@]12CCCC[C@H]1OCC2)/N1CCc2ccncc2C1 (gas phase, atoms numbered as in the SMILES, hydrogens last, machine-learned potential, ±0.4 kJ/mol)**

conformer,shape,energy above the lowest (kJ/mol)
1,C1-N2-C3-C4 -95°; N2-C1-N12-C13 155°; N2 on C3 axial; C11 on C3 equatorial; O9 on C8 axial,0.00
2,C1-N2-C3-C4 144°; N2-C1-N12-C13 13°; N2 on C3 equatorial; C11 on C3 axial; O9 on C8 equatorial,3.41
3,C1-N2-C3-C4 -81°; N2-C1-N12-C13 -9°; N2 on C3 axial; C11 on C3 equatorial; O9 on C8 axial,4.36
4,C1-N2-C3-C4 -37°; N2-C1-N12-C13 154°; N2 on C3 axial; C11 on C3 equatorial; O9 on C8 axial,4.40
5,C1-N2-C3-C4 -74°; N2-C1-N12-C13 14°; N2 on C3 equatorial; C11 on C3 axial; O9 on C8 equatorial,8.48